Electron affinities of radicals, computed (gas phase, 298.15 K, from a machine-learned potential, ±2 kJ/mol)

| radical | anion | electron affinity (kJ/mol) |
| --- | --- | --- |
| O=C[C](F)C=CC(=O)O | O=C[C-](F)C=CC(=O)O | 271 |
| [O]C(=O)C=CC(F)C=O | O=CC(F)C=CC(=O)[O-] | 390 |